# Computed bonds broken and formed (gas phase, 298.15 K, bond dissociation enthalpies in kcal/mol, ±0.5 kcal/mol)

COc1cncc(F)c1 + ammonia, N -> Nc1cncc(F)c1 + methanol, CO: ΔH -0.4 kcal/mol
  broken: C-O in COc1cncc(F)c1 101.6, N-H in ammonia, N 107.2
  formed: C-N in Nc1cncc(F)c1 104.5, O-H in methanol, CO 104.7